## Spring of single atoms of Al, Cl and H, Al8H5Cl11, calculated

Start (Å):
Cl (2.17, 1.71, 0.36); Cl (0.70, 2.54, 0.76); Cl (-1.04, 2.57, 1.09); Al (-2.38, 1.52, 1.40); Cl (-2.77, -0.18, 1.87); Cl (-2.00, -1.84, 2.21); Cl (-0.66, -2.79, 2.54); H (1.17, -2.38, 2.93); H (2.42, -1.26, 3.39); Al (2.81, 0.48, 3.74); Al (1.92, 1.94, 3.96); Cl (0.25, 2.73, 4.39); Cl (-1.44, 2.25, 4.79); Al (-2.67, 1.05, 5.20); Al (-2.72, -0.66, 5.50); Al (-1.73, -2.21, 5.91); Cl (0.02, -2.87, 6.28); H (1.48, -2.25, 6.69); H (2.67, -0.97, 7.10); H (2.54, 0.90, 7.37); Al (1.48, 2.32, 7.77); Cl (-0.16, 2.77, 8.21); Cl (-1.81, 2.04, 8.48); Al (-2.74, 0.64, 8.88)

Relaxed: Al8H3Cl7, 2 Cl2 and H2 (hydrogen)
Energy released: 64.3 eV, ±2%

Relaxed positions (Å):
Cl (2.89, 0.21, 0.80); Cl (0.97, 0.76, 0.84); Cl (-2.09, 1.65, 0.18); Al (-3.14, 2.29, 1.89); Cl (-4.39, 0.52, 2.66); Cl (-1.57, -1.94, 1.97); Cl (-0.47, -3.60, 1.78); H (1.64, -1.71, 3.20); H (0.02, 0.00, 4.47); Al (1.60, -0.57, 4.27); Al (3.11, 1.52, 4.51); Cl (1.55, 3.36, 4.62); Cl (-1.68, 2.11, 3.59); Al (-3.10, 0.41, 4.64); Al (-2.94, -2.00, 5.76); Al (-0.81, -0.61, 5.85); Cl (1.23, -1.64, 6.29); H (3.60, 0.16, 8.70); H (2.99, -0.19, 8.46); H (3.10, 1.77, 6.31); Al (1.81, 2.75, 6.74); Cl (0.12, 1.49, 7.26); Cl (-3.74, 1.18, 8.91); Al (-3.19, 0.15, 7.15)

Heated to 2200 K, 1.5 ps at each temperature: Al5H2Cl5, Al2HCl, 2 Cl2, AlCl and H2 (hydrogen)